# Vibrations, computed (gas phase, harmonic)

## O=C(C[C@@H]1O[C@@H](C(=O)F)[C@H]1S)c1cccs1, C10H9FO3S2

Harmonic vibrations (cm^-1): 19, 26, 46, 64, 94, 116, 128, 149, 161, 185, 246, 278, 297, 322, 354, 439, 449, 461, 509, 564, 599, 628, 660, 678, 735, 738, 766, 797, 829, 850, 873, 887, 889, 928, 934, 973, 1001, 1021, 1043, 1075, 1079, 1102, 1145, 1156, 1190, 1224, 1246, 1264, 1266, 1287, 1323, 1376, 1385, 1396, 1424, 1444, 1459, 1561, 1724, 1900, 2688, 3033, 3046, 3086, 3105, 3160, 3218, 3231, 3252
Zero-point energy: 4.747 eV
Entropy at 298.15 K (vibrations below 60 cm^-1 counted as 60): 528.4 J/(mol K)
Rotational constants (GHz): 1.129, 0.180, 0.174

## O=C(C[C@@H]1O[C@H](C(=O)F)[C@@H]1S)c1cccs1, C10H9FO3S2

Harmonic vibrations (cm^-1): 18, 33, 41, 61, 93, 106, 131, 158, 193, 222, 227, 256, 268, 330, 377, 434, 446, 461, 490, 562, 598, 623, 666, 671, 726, 735, 752, 769, 830, 860, 873, 878, 912, 928, 938, 960, 991, 1028, 1053, 1079, 1080, 1102, 1151, 1161, 1175, 1229, 1242, 1265, 1266, 1296, 1308, 1368, 1380, 1391, 1422, 1455, 1461, 1563, 1709, 1907, 2708, 3052, 3086, 3093, 3107, 3132, 3216, 3231, 3251
Zero-point energy: 4.748 eV
Entropy at 298.15 K (vibrations below 60 cm^-1 counted as 60): 527.3 J/(mol K)
Rotational constants (GHz): 0.920, 0.219, 0.209

## C[Si](C)(C)[C@@H]1OC[C@@](N)(F)[C@@H](CCO)[C@H]1Cl, C10H21ClFNO2Si

Harmonic vibrations (cm^-1): 39, 56, 64, 74, 106, 128, 138, 146, 152, 165, 182, 189, 208, 214, 224, 230, 241, 267, 277, 288, 305, 317, 360, 367, 403, 444, 472, 554, 590, 612, 625, 680, 681, 693, 701, 708, 741, 772, 783, 801, 836, 847, 863, 870, 877, 912, 944, 958, 1002, 1035, 1068, 1091, 1100, 1121, 1142, 1165, 1205, 1220, 1251, 1258, 1284, 1290, 1293, 1295, 1300, 1307, 1325, 1339, 1364, 1376, 1392, 1421, 1427, 1454, 1457, 1458, 1461, 1469, 1472, 1479, 1481, 1491, 1541, 1673, 3012, 3021, 3026, 3026, 3030, 3043, 3047, 3070, 3085, 3090, 3099, 3100, 3106, 3113, 3113, 3114, 3114, 3117, 3518, 3606, 3858
Zero-point energy: 8.426 eV
Entropy at 298.15 K (vibrations below 60 cm^-1 counted as 60): 598.1 J/(mol K)
Rotational constants (GHz): 0.513, 0.351, 0.312

## C[Si](C)(C)[C@@H]1OC[C@@](N)(F)[C@H](CCO)[C@@H]1Cl, C10H21ClFNO2Si

Harmonic vibrations (cm^-1): 42, 50, 78, 95, 99, 120, 145, 154, 160, 170, 172, 173, 189, 202, 218, 230, 264, 275, 282, 297, 308, 360, 403, 412, 456, 480, 514, 551, 584, 609, 628, 643, 683, 696, 704, 711, 741, 760, 767, 790, 805, 866, 870, 880, 881, 906, 916, 975, 1001, 1038, 1048, 1068, 1091, 1109, 1133, 1156, 1204, 1236, 1242, 1264, 1278, 1287, 1287, 1294, 1310, 1320, 1341, 1352, 1384, 1398, 1411, 1422, 1433, 1437, 1455, 1462, 1463, 1467, 1472, 1480, 1486, 1498, 1510, 1682, 2905, 3014, 3019, 3021, 3025, 3027, 3029, 3034, 3077, 3094, 3102, 3104, 3105, 3110, 3113, 3115, 3116, 3138, 3534, 3632, 3810
Zero-point energy: 8.428 eV
Entropy at 298.15 K (vibrations below 60 cm^-1 counted as 60): 592.2 J/(mol K)
Rotational constants (GHz): 0.815, 0.260, 0.236

## C[Si](C)(C)[C@@H]1OC[C@@](N)(F)[C@H](CCO)[C@H]1Cl, C10H21ClFNO2Si

Harmonic vibrations (cm^-1): 19, 42, 72, 95, 104, 132, 147, 154, 166, 174, 182, 187, 196, 208, 216, 236, 268, 278, 290, 302, 306, 401, 405, 410, 430, 470, 482, 538, 552, 557, 599, 638, 683, 700, 706, 733, 758, 771, 798, 800, 808, 866, 870, 881, 894, 924, 936, 983, 1003, 1038, 1065, 1080, 1101, 1117, 1136, 1149, 1183, 1219, 1233, 1247, 1268, 1286, 1288, 1296, 1308, 1339, 1344, 1374, 1380, 1398, 1404, 1415, 1429, 1434, 1456, 1460, 1462, 1469, 1470, 1479, 1489, 1499, 1509, 1682, 2950, 3017, 3026, 3029, 3030, 3031, 3036, 3044, 3093, 3097, 3102, 3103, 3105, 3108, 3110, 3113, 3130, 3135, 3520, 3618, 3819
Zero-point energy: 8.436 eV
Entropy at 298.15 K (vibrations below 60 cm^-1 counted as 60): 590.0 J/(mol K)
Rotational constants (GHz): 0.749, 0.269, 0.226

## CO/C(CN)=N/CC(=O)O, C5H10N2O3

Harmonic vibrations (cm^-1): 47, 75, 100, 121, 139, 198, 238, 284, 307, 334, 354, 426, 493, 522, 603, 649, 683, 741, 807, 881, 900, 941, 1021, 1061, 1122, 1131, 1170, 1185, 1195, 1231, 1258, 1320, 1340, 1373, 1405, 1420, 1480, 1485, 1491, 1499, 1509, 1671, 1726, 1819, 3020, 3058, 3070, 3110, 3130, 3137, 3169, 3501, 3586, 3773
Zero-point energy: 4.483 eV
Entropy at 298.15 K (vibrations below 60 cm^-1 counted as 60): 429.5 J/(mol K)
Rotational constants (GHz): 2.089, 0.874, 0.712